# Enthalpies of isomers, calculated (gas phase, 298.15 K)

## C13H16F2N6O2 (±1.4 kJ/mol)

isomer	ΔH relative to the lowest isomer listed (kJ/mol)
CC(=O)c1cnnnc1/C=N/[C@H]1CNC[C@H](C(F)(F)C(N)=O)C1	0.0
CC(=O)c1cnnnc1/C=N/[C@H]1CNC[C@@H](C(F)(F)C(N)=O)C1	9.7
CC(=O)c1cnnnc1/C=N\[C@H]1CNC[C@@H](C(F)(F)C(N)=O)C1	34.3
CC(=O)c1cnnnc1/C=N\[C@H]1CNC[C@H](C(F)(F)C(N)=O)C1	28.0

## C18H28N2O3 (±4 kJ/mol)

isomer	ΔH relative to the lowest isomer listed (kJ/mol)
C#CC[C@H](C)[C@H]1C[C@@H]([N+](=O)[O-])[C@@H]2CCC[C@](C)(NC)[C@H]2[C@H]1C=O	403.5
CC(=O)N(C(=O)N1CC[C@H]2OCCC[C@H]2C1)[C@@H]1CC[C@@H]2[C@@H](C)[C@@H]21	0.0

## C14H19NO (±1.1 kJ/mol)

isomer	ΔH relative to the lowest isomer listed (kJ/mol)
c1ccc(CO[C@]23CCC[C@@H]2NCC3)cc1	36.1
c1ccc(CO[C@]23CCC[C@H]2NCC3)cc1	0.0

## C11H13ClO2 (±3 kJ/mol)

isomer	ΔH relative to the lowest isomer listed (kJ/mol)
Cc1ccc([C@H](CCCl)C(=O)O)cc1	0.0
Cc1ccc(COC(=O)CCCl)cc1	44.5
CC(C)COC(=O)c1cccc(Cl)c1	36.1
COC(=O)[C@H](Cl)Cc1ccc(C)cc1	53.0
CC(=O)OC[C@H](Cl)Cc1ccccc1	35.6
C[C@H](CCl)OC(=O)Cc1ccccc1	39.2
COC(=O)c1cccc([C@H](C)CCl)c1	40.9
OCC[C@H](O)/C=C/c1ccc(Cl)cc1	144.6

## C6H4F6O3 (±1 kJ/mol)

isomer	ΔH relative to the lowest isomer listed (kJ/mol)
O=C(/C=C/OC(F)(F)F)OCC(F)(F)F	0.0
O=C(/C=C\OC(F)(F)F)OCC(F)(F)F	12.3

## C12H15ClN3O3PS (±1.3 kJ/mol)

isomer	ΔH relative to the lowest isomer listed (kJ/mol)
CP(C)S[C@]1(Cl)C[C@H]1NCC(=O)c1ccc(C(=O)O)nn1	2.5
CP(C)S[C@]1(Cl)C[C@@H]1NCC(=O)c1ccc(C(=O)O)nn1	0.0

## C5H11ClO2 (±1.5 kJ/mol)

isomer	ΔH relative to the lowest isomer listed (kJ/mol)
OCCC[C@H](Cl)CO	0.0
COC(CCCl)OC	57.2

## C15H13N3O4 (±1.3 kJ/mol)

isomer	ΔH relative to the lowest isomer listed (kJ/mol)
O=C(O[C@H]1C[C@@H](C#Cc2ccccc2)CCO1)c1nnno1	7.5
O=C(O[C@H]1C[C@H](C#Cc2ccccc2)CCO1)c1nnno1	0.0